Calculated forces (±0.009 eV/Å), one bond to hydrogen stretched or pressed. Atoms in the order of the SMILES, hydrogens last

| molecule | bond | relaxed length (Å) | length (Å) | force on H, away from its neighbour (eV/Å) | energy above the relaxed shape (eV) |
| --- | --- | --- | --- | --- | --- |
| COC(CC(F)F)OC | C1–H11 | 1.091 | 1.419 | -4.323 | 0.966 |
| CS(=O)(=O)CCCS(C)(=O)=O | C1–H13 | 1.089 | 1.305 | -4.080 | 0.542 |